# Electron affinities of radicals (calculated, isolated molecules, 298.15 K, ±0.5 kcal/mol)

| radical | anion | electron affinity (kcal/mol) |
| --- | --- | --- |
| [C]#Cc1ccnc(-c2ccccc2)n1 | [C-]#Cc1ccnc(-c2ccccc2)n1 | 87.6 |
| [C]#Cc1ccnc(C(=O)O)n1 | [C-]#Cc1ccnc(C(=O)O)n1 | 98.7 |
| C#Cc1ccnc(C([O])=O)n1 | C#Cc1ccnc(C(=O)[O-])n1 | 81.9 |